Calculated heats of reaction (gas phase, 298.15 K, ±0.6 kcal/mol)

reaction	ΔH (kcal/mol)	Gibbs energy of reaction (kcal/mol)
C=CN1CC(CO)CC1=O + bromine, BrBr -> O=C1CC(CO)CN1C(Br)CBr	-26.3	-14.8
C=CN1CC(CO)CC1=O + chlorine, ClCl -> C=CN1CC(Cl)(CO)CC1=O + hydrogen chloride, Cl	-31.5	-30.5
C=CN1CC(CO)CC1=O + chlorine, ClCl -> C=CN1CC(CO)C(Cl)C1=O + hydrogen chloride, Cl	-26.8	-26.3
C=CN1CC(CO)CC1=O + methane, C -> C=CN1CC(C)CC1=O + methanol, CO	5.9	4.0
C=CN1CC(CO)CC1=O + hydrogen bromide, Br -> CC(Br)N1CC(CO)CC1=O	-16.3	-5.6
C=CN1CC(CO)CC1=O -> C=CN1CC(=C)CC1=O + water, O	8.6	-2.7
C=CN1CC(CO)CC1=O + hydrogen chloride, Cl -> CC(Cl)N1CC(CO)CC1=O	-13.5	-3.0
C=CN1CC(CO)CC1=O + water, O -> O=C1CC(CO)CN1CCO	-6.4	5.7